**Computed proton affinities (isolated molecules, 298.15 K, ±0.5 kcal/mol)**

**O=Cc1cc(NC(=O)COc2conn2)ccc1Cl**

ion formed: atom; proton affinity (kcal/mol)
O=Cc1cc(NC(=[OH+])COc2conn2)ccc1Cl: O; 208.2
O=C(COc1conn1)Nc1ccc(Cl)c(C=[OH+])c1: O; 202.6
O=Cc1cc(NC(=O)COc2co[nH+]n2)ccc1Cl: N; 195.4

**CSN1CCC(C(C)C)C1**

CS[NH+]1CCC(C(C)C)C1: N; 224.0
C[SH+]N1CCC(C(C)C)C1: S; 208.3

**CSC1CCCCCC1**

C[SH+]C1CCCCCC1: S; 207.5